Effects of one substituent (computed, gas phase, 298.15 K, machine-learned potential, ±0.03 eV):

Bond dissociation enthalpy

substituent,molecule,product,bond dissociation enthalpy (eV)
methylthio,COC(=O)COC(=O)C(O)SC,[CH2]C(=O)OC + CSC(O)C([O])=O,3.497
aminomethyl,COC(=O)COC(=O)C(O)CN,[CH2]C(=O)OC + NCC(O)C([O])=O,3.602
acetoxy,COC(=O)COC(=O)C(O)OC(C)=O,[CH2]C(=O)OC + CC(=O)OC(O)C([O])=O,3.647
acetamido,COC(=O)COC(=O)C(O)NC(C)=O,[CH2]C(=O)OC + CC(=O)NC(O)C([O])=O,3.651
benzyl,COC(=O)COC(=O)C(O)Cc1ccccc1,[CH2]C(=O)OC + [O]C(=O)C(O)Cc1ccccc1,3.684
methoxycarbonyl,COC(=O)COC(=O)C(O)C(=O)OC,[CH2]C(=O)OC + COC(=O)C(O)C([O])=O,3.699
acetyl,COC(=O)COC(=O)C(O)C(C)=O,[CH2]C(=O)OC + CC(=O)C(O)C([O])=O,3.700
methyl,COC(=O)COC(=O)C(C)O,[CH2]C(=O)OC + CC(O)C([O])=O,3.713
formyl,COC(=O)COC(=O)C(O)C=O,[CH2]C(=O)OC + [O]C(=O)C(O)C=O,3.716
ethyl,CCC(O)C(=O)OCC(=O)OC,CCC(O)C([O])=O + [CH2]C(=O)OC,3.723
carboxy,COC(=O)COC(=O)C(O)C(=O)O,[CH2]C(=O)OC + [O]C(=O)C(O)C(=O)O,3.725
isopropyl,COC(=O)COC(=O)C(O)C(C)C,[CH2]C(=O)OC + CC(C)C(O)C([O])=O,3.726
vinyl,C=CC(O)C(=O)OCC(=O)OC,C=CC(O)C([O])=O + [CH2]C(=O)OC,3.733
carbamoyl,COC(=O)COC(=O)C(O)C(N)=O,[CH2]C(=O)OC + NC(=O)C(O)C([O])=O,3.735
H,COC(=O)COC(=O)CO,[CH2]C(=O)OC + [O]C(=O)CO,3.737
hydroxymethyl,COC(=O)COC(=O)C(O)CO,[CH2]C(=O)OC + [O]C(=O)C(O)CO,3.764
trifluoromethyl,COC(=O)COC(=O)C(O)C(F)(F)F,[CH2]C(=O)OC + [O]C(=O)C(O)C(F)(F)F,3.786
methylsulfonyl,COC(=O)COC(=O)C(O)S(C)(=O)=O,[CH2]C(=O)OC + CS(=O)(=O)C(O)C([O])=O,3.810
nitro,COC(=O)COC(=O)C(O)[N+](=O)[O-],[CH2]C(=O)OC + [O]C(=O)C(O)[N+](=O)[O-],3.827
cyano,COC(=O)COC(=O)C(O)C#N,[CH2]C(=O)OC + N#CC(O)C([O])=O,3.841

Proton affinity

substituent,molecule,product,proton affinity (eV)
cyano,N#Cc1ccc2ccc(-c3ccccc3)nc2c1,N#Cc1ccc2ccc(-c3ccccc3)[nH+]c2c1,9.743
formyl,O=Cc1ccc2ccc(-c3ccccc3)nc2c1,O=Cc1ccc2ccc(-c3ccccc3)[nH+]c2c1,9.898
chloro,Clc1ccc2ccc(-c3ccccc3)nc2c1,Clc1ccc2ccc(-c3ccccc3)[nH+]c2c1,9.990
bromo,Brc1ccc2ccc(-c3ccccc3)nc2c1,Brc1ccc2ccc(-c3ccccc3)[nH+]c2c1,9.993
fluoro,Fc1ccc2ccc(-c3ccccc3)nc2c1,Fc1ccc2ccc(-c3ccccc3)[nH+]c2c1,9.993
ethynyl,C#Cc1ccc2ccc(-c3ccccc3)nc2c1,C#Cc1ccc2ccc(-c3ccccc3)[nH+]c2c1,10.075
H,c1ccc(-c2ccc3ccccc3n2)cc1,c1ccc(-c2ccc3ccccc3[nH+]2)cc1,10.117
mercapto,Sc1ccc2ccc(-c3ccccc3)nc2c1,Sc1ccc2ccc(-c3ccccc3)[nH+]c2c1,10.130
hydroxy,Oc1ccc2ccc(-c3ccccc3)nc2c1,Oc1ccc2ccc(-c3ccccc3)[nH+]c2c1,10.181
vinyl,C=Cc1ccc2ccc(-c3ccccc3)nc2c1,C=Cc1ccc2ccc(-c3ccccc3)[nH+]c2c1,10.193
methyl,Cc1ccc2ccc(-c3ccccc3)nc2c1,Cc1ccc2ccc(-c3ccccc3)[nH+]c2c1,10.213
methylthio,CSc1ccc2ccc(-c3ccccc3)nc2c1,CSc1ccc2ccc(-c3ccccc3)[nH+]c2c1,10.217
ethyl,CCc1ccc2ccc(-c3ccccc3)nc2c1,CCc1ccc2ccc(-c3ccccc3)[nH+]c2c1,10.229
methoxy,COc1ccc2ccc(-c3ccccc3)nc2c1,COc1ccc2ccc(-c3ccccc3)[nH+]c2c1,10.249
hydroxymethyl,OCc1ccc2ccc(-c3ccccc3)nc2c1,OCc1ccc2ccc(-c3ccccc3)[nH+]c2c1,10.249
aminomethyl,NCc1ccc2ccc(-c3ccccc3)nc2c1,NCc1ccc2ccc(-c3ccccc3)[nH+]c2c1,10.295
amino,Nc1ccc2ccc(-c3ccccc3)nc2c1,Nc1ccc2ccc(-c3ccccc3)[nH+]c2c1,10.403